# Calculated vibrations (isolated molecules, harmonic)

## O=CCC(=O)c1cccc(C(=O)O)c1, C10H8O4

Vibrational wavenumbers, cm⁻¹: 32, 45, 54, 74, 128, 134, 176, 221, 264, 344, 378, 422, 436, 463, 481, 530, 595, 611, 641, 688, 708, 726, 781, 843, 847, 897, 950, 967, 979, 1016, 1021, 1060, 1090, 1099, 1133, 1178, 1183, 1215, 1266, 1309, 1332, 1353, 1401, 1413, 1458, 1474, 1524, 1635, 1651, 1732, 1781, 1802, 2955, 3077, 3152, 3197, 3210, 3216, 3217, 3779
Zero-point energy: 4.423 eV
Entropy at 298.15 K (vibrations below 60 cm^-1 counted as 60): 471.9 J/(mol K)
Rotational constants (GHz): 0.987, 0.507, 0.347

## O=CCC(=O)c1cccc(C2CC2)c1, C12H12O2

Vibrational wavenumbers, cm⁻¹: 37, 45, 54, 78, 137, 141, 163, 216, 242, 333, 344, 377, 432, 472, 491, 551, 557, 612, 696, 705, 734, 787, 821, 824, 832, 886, 900, 944, 946, 948, 969, 1005, 1014, 1053, 1062, 1065, 1076, 1092, 1120, 1134, 1180, 1187, 1207, 1214, 1248, 1267, 1318, 1328, 1356, 1399, 1414, 1471, 1474, 1477, 1521, 1528, 1630, 1654, 1729, 1779, 2955, 3074, 3145, 3149, 3149, 3173, 3174, 3186, 3196, 3214, 3232, 3245
Zero-point energy: 5.714 eV
Entropy at 298.15 K (vibrations below 60 cm^-1 counted as 60): 475.2 J/(mol K)
Rotational constants (GHz): 1.066, 0.449, 0.333

## O=CCC(=O)c1cccc(Cc2ccccc2)c1, C16H14O2

Vibrational wavenumbers, cm⁻¹: 13, 29, 37, 49, 59, 81, 130, 150, 200, 223, 250, 301, 350, 362, 410, 423, 456, 468, 487, 501, 558, 595, 628, 631, 698, 704, 713, 729, 772, 812, 838, 860, 871, 902, 920, 940, 947, 955, 966, 988, 1006, 1006, 1016, 1019, 1050, 1061, 1093, 1097, 1110, 1171, 1177, 1182, 1191, 1200, 1226, 1232, 1267, 1300, 1324, 1335, 1355, 1356, 1364, 1414, 1463, 1474, 1485, 1491, 1525, 1533, 1631, 1634, 1651, 1655, 1729, 1777, 2955, 3040, 3075, 3089, 3149, 3168, 3171, 3173, 3185, 3192, 3195, 3195, 3207, 3213
Zero-point energy: 6.981 eV
Entropy at 298.15 K (vibrations below 60 cm^-1 counted as 60): 533.8 J/(mol K)
Rotational constants (GHz): 0.569, 0.309, 0.233

## O=CCC(=O)c1cccc([N+](=O)[O-])c1, C9H7NO4

Vibrational wavenumbers, cm⁻¹: 31, 43, 61, 79, 137, 144, 178, 219, 285, 333, 399, 425, 456, 488, 498, 536, 596, 672, 676, 716, 758, 773, 830, 874, 905, 957, 968, 984, 1014, 1018, 1059, 1082, 1116, 1120, 1185, 1197, 1267, 1298, 1316, 1347, 1386, 1413, 1468, 1479, 1517, 1596, 1630, 1664, 1737, 1780, 2964, 3078, 3151, 3200, 3214, 3234, 3237
Zero-point energy: 4.078 eV
Entropy at 298.15 K (vibrations below 60 cm^-1 counted as 60): 466.2 J/(mol K)
Rotational constants (GHz): 1.554, 0.375, 0.312